Enthalpies of isomers (computed, gas phase, 298.15 K)

**C4H6N2O3 (±0.018 eV)**

isomer                      ΔH relative to the lowest isomer listed (eV)
O=C1NC(=O)[C@@H](CO)N1      0.000
N[C@@H]1C(=O)NC(=O)[C@H]1O  0.376
N#CCNC(=O)OCO               0.957
N#CCOC(=O)[C@@H](N)O        1.505
CO[C@@H](NC#N)C(=O)O        1.752
CC(=O)O/N=C/C(N)=O          1.956
OCCc1noc(O)n1               2.124
NC(=O)[C@@H](CC=O)N=O       3.088
NC(=O)C/C=C\[N+](=O)[O-]    3.793
CCOc1nonc1O                 3.860
N#CCCOC[N+](=O)[O-]         4.526
CC(=O)/C=N/C[N+](=O)[O-]    4.581

**C12H17F3O2 (±0.012 eV)**

isomer                                       ΔH relative to the lowest isomer listed (eV)
O=C(OCC(F)(F)F)[C@@H]1CCC[C@@H]2CCC[C@H]21   0.000
O=C(OCC(F)(F)F)[C@@H]1CCC[C@@H]2CCC[C@@H]21  0.023
O=C(OCC(F)(F)F)[C@@H]1CCC[C@H]2CCC[C@H]21    0.040
O=C(OCC(F)(F)F)[C@@H]1CCC[C@H]2CCC[C@@H]21   0.085

**C17H31NO (±0.013 eV)**

isomer                                      ΔH relative to the lowest isomer listed (eV)
C1CCC[C@@H]2OC[C@H](CCC3CCNCC3)[C@H]2CC1    0.000
C1CCC[C@@H]2OC[C@H](CCC3CCNCC3)[C@@H]2CC1   0.065
C1CCC[C@@H]2OC[C@@H](CCC3CCNCC3)[C@H]2CC1   0.119
C1CCC[C@@H]2OC[C@@H](CCC3CCNCC3)[C@@H]2CC1  0.294

**C9H12N2O (±0.02 eV)**

isomer                    ΔH relative to the lowest isomer listed (eV)
CCc1cccc(NC(C)=O)n1       0.000
NC(=O)C[C@@H](N)c1ccccc1  0.139
CNC(=O)Cc1ccc(N)cc1       0.222
CCC(=N)OCc1ccncc1         1.235

**C7H14O2Si (±0.009 eV)**

isomer                 ΔH relative to the lowest isomer listed (eV)
C=C(CCO)CO/C=C/[SiH3]  0.000
C=C(CCO)CO/C=C\[SiH3]  0.097

**C8H14OS (±0.009 eV)**

isomer              ΔH relative to the lowest isomer listed (eV)
CC(C)CC(=O)/C=C/CS  0.000
CC(C)CC(=O)/C=C\CS  0.041

**C8H10F2O2S (±0.01 eV)**

isomer                         ΔH relative to the lowest isomer listed (eV)
C=C[C@@H](S/C=C/C(F)F)C(=O)OC  0.000
C=C[C@@H](S/C=C\C(F)F)C(=O)OC  0.011

**C11H24NO4PS2 (±0.013 eV)**

isomer                                          ΔH relative to the lowest isomer listed (eV)
COCC[C@@H]1CN[C@@](CS(C)(=O)=O)([P@](C)COC)S1   0.000
COCC[C@@H]1CN[C@@](CS(C)(=O)=O)([P@@](C)COC)S1  0.001
COCC[C@@H]1CN[C@](CS(C)(=O)=O)([P@](C)COC)S1    0.046
COCC[C@@H]1CN[C@](CS(C)(=O)=O)([P@@](C)COC)S1   0.062